# Calculated isomers of C8H9NO3 (isolated molecules, 298.15 K, ±0.2 kcal/mol)

{"isomer": "C#CCCC(=O)O/N=C/C(C)=O", "relative_enthalpy_kcal_per_mol": 0.0}
{"isomer": "C#CCCC(=O)O/N=C\\C(C)=O", "relative_enthalpy_kcal_per_mol": 4.3}